Geometry (calculated, gas phase, Å, at the energy minimum)

49
C15H25N7O2
C -2.722 -0.159 1.713
N -1.425 -0.050 1.074
C -3.473 -1.533 -0.249
C -3.385 -1.469 1.270
H 4.652 -0.741 -2.134
H 5.522 1.261 -2.119
C 2.741 1.987 -4.051
O -3.539 0.157 3.914
H -1.429 -2.118 -0.641
H -0.917 0.779 1.365
H -3.132 -0.181 5.959
C -0.147 0.420 -0.886
H -0.315 -0.840 -2.453
C -1.528 0.008 -0.378
C 1.616 1.681 -3.061
H -4.167 -0.763 -0.600
H 2.616 0.051 -0.877
C -1.310 -0.717 3.801
H 0.660 1.955 -3.509
H -2.203 0.822 -0.697
H 4.872 2.120 -4.198
H -3.399 0.674 1.471
C 4.442 1.277 -2.265
H -4.375 -1.540 1.721
H 2.474 2.873 -4.628
N -0.432 -1.756 5.883
C 1.527 0.192 -2.716
H -2.229 -1.269 -1.977
C -2.605 -0.195 3.223
C 4.114 2.221 -3.420
C -2.108 -1.300 -0.892
H -2.783 -2.304 1.638
H 2.558 -1.444 -1.822
C -1.348 -1.055 5.249
H 4.178 3.246 -3.047
H 4.002 1.665 -1.338
H -3.880 -2.495 -0.559
H 1.716 2.269 -2.149
N -2.280 -0.688 6.137
N -0.837 -1.808 7.179
N 0.262 -0.127 -2.048
H -0.975 -1.581 3.228
C 2.687 -0.363 -1.890
H 2.812 1.165 -4.765
N 3.978 -0.090 -2.506
O 0.500 1.245 -0.255
H -0.543 0.042 3.624
N -1.948 -1.173 7.343
H 1.504 -0.355 -3.661
SMILES: O=C(Cc1nnn[nH]1)[C@@H]1CCC[C@H](C(=O)N[C@H]2CCCCNC2)N1